Calculated positions (Å), relaxed molecules. Atoms in the order of the SMILES, hydrogens last

atom x y z
O1 0.705 -2.847 0.168
P2 -0.078 -2.240 -0.898
O3 0.754 -1.638 -2.093
O4 -1.113 -3.193 -1.604
O5 -1.014 -1.028 -0.513
C6 -0.497 0.128 0.064
C7 -0.797 1.331 -0.553
C8 -0.348 2.516 0.012
C9 0.400 2.472 1.183
Cl10 0.965 3.948 1.887
C11 0.698 1.264 1.797
C12 0.242 0.075 1.237
H13 1.632 -2.026 -2.140
H14 -1.343 -3.933 -1.036
H15 -1.378 1.331 -1.463
H16 -0.571 3.466 -0.448
H17 1.277 1.252 2.709
H18 0.463 -0.878 1.692

Bonds of each atom but hydrogen, with their lengths:
O1: P2 1.455
P2: O1 1.455, O3 1.576, O4 1.574, O5 1.579
O3: P2 1.576, H13 0.961
O4: P2 1.574, H14 0.961
O5: P2 1.579, C6 1.392
C6: O5 1.392, C7 1.385, C12 1.387
C7: C6 1.385, C8 1.387, H15 1.080
C8: C7 1.387, C9 1.390, H16 1.079
C9: C8 1.390, Cl10 1.730, C11 1.387
Cl10: C9 1.730
C11: C9 1.387, C12 1.391, H17 1.080
C12: C6 1.387, C11 1.391, H18 1.079

Double bond: O1=P2
Aromatic bonds: C6:C7, C6:C12, C7:C8, C8:C9, C9:C11, C11:C12

SMILES: O=P(O)(O)Oc1ccc(Cl)cc1


atom x y z
O1 -2.224 -0.008 1.941
S2 -1.022 -0.519 2.500
O3 -0.927 -0.974 3.827
O4 -0.522 -1.709 1.602
O5 0.109 0.559 2.324
C6 0.021 1.445 1.172
C7 0.247 0.718 -0.119
C8 -0.820 0.448 -0.975
C9 -0.621 -0.264 -2.155
C10 0.658 -0.699 -2.452
F11 0.859 -1.386 -3.582
C12 1.740 -0.448 -1.624
C13 1.525 0.266 -0.454
H14 -0.703 -1.498 0.674
H15 0.805 2.170 1.365
H16 -0.950 1.933 1.190
H17 -1.813 0.787 -0.713
H18 -1.433 -0.481 -2.831
H19 2.720 -0.807 -1.901
H20 2.354 0.466 0.211

Bonds of each atom but hydrogen, with their lengths:
O1: S2 1.421
S2: O1 1.421, O3 1.406, O4 1.572, O5 1.572
O3: S2 1.406
O4: S2 1.572, H14 0.969
O5: S2 1.572, C6 1.456
C6: O5 1.456, C7 1.499, H15 1.085, H16 1.087
C7: C6 1.499, C8 1.394, C13 1.396
C8: C7 1.394, C9 1.392, H17 1.081
C9: C8 1.392, C10 1.383, H18 1.079
C10: C9 1.383, F11 1.338, C12 1.385
F11: C10 1.338
C12: C10 1.385, C13 1.387, H19 1.080
C13: C7 1.396, C12 1.387, H20 1.081

Double bonds: O1=S2, S2=O3
Aromatic bonds: C7:C8, C7:C13, C8:C9, C9:C10, C10:C12, C12:C13

SMILES: O=S(=O)(O)OCc1ccc(F)cc1